Bond lengths and angles (calculated, isolated molecules, atoms numbered as in the SMILES, hydrogens last)

CC(C)c1ccncc1CN

{"bond": "C1-C2", "length_angstrom": 1.528}
{"bond": "C2-C3", "length_angstrom": 1.528}
{"bond": "C2-C4", "length_angstrom": 1.511}
{"bond": "C4:C5", "length_angstrom": 1.394}
{"bond": "C5:C6", "length_angstrom": 1.387}
{"bond": "C6:N7", "length_angstrom": 1.335}
{"bond": "N7:C8", "length_angstrom": 1.333}
{"bond": "C8:C9", "length_angstrom": 1.394}
{"bond": "C9-C10", "length_angstrom": 1.503}
{"bond": "C10-N11", "length_angstrom": 1.466}
{"bond": "C9:C4", "length_angstrom": 1.400}
{"bond": "C1-H12", "length_angstrom": 1.090}
{"bond": "C1-H13", "length_angstrom": 1.090}
{"bond": "C1-H14", "length_angstrom": 1.090}
{"bond": "C2-H15", "length_angstrom": 1.088}
{"bond": "C3-H16", "length_angstrom": 1.091}
{"bond": "C3-H17", "length_angstrom": 1.090}
{"bond": "C3-H18", "length_angstrom": 1.088}
{"bond": "C5-H19", "length_angstrom": 1.082}
{"bond": "C6-H20", "length_angstrom": 1.083}
{"bond": "C8-H21", "length_angstrom": 1.085}
{"bond": "C10-H22", "length_angstrom": 1.095}
{"bond": "C10-H23", "length_angstrom": 1.091}
{"bond": "N11-H24", "length_angstrom": 1.012}
{"bond": "N11-H25", "length_angstrom": 1.012}

{"angle": "C1-C2-C3", "value_degrees": 111.0}
{"angle": "C1-C2-C4", "value_degrees": 111.1}
{"angle": "C3-C2-C4", "value_degrees": 110.6}
{"angle": "C2-C4-C5", "value_degrees": 120.3}
{"angle": "C2-C4-C9", "value_degrees": 122.8}
{"angle": "C5-C4-C9", "value_degrees": 116.8}
{"angle": "C4-C5-C6", "value_degrees": 120.2}
{"angle": "C5-C6-N7", "value_degrees": 123.6}
{"angle": "C6-N7-C8", "value_degrees": 116.1}
{"angle": "N7-C8-C9", "value_degrees": 125.1}
{"angle": "C8-C9-C10", "value_degrees": 118.9}
{"angle": "C8-C9-C4", "value_degrees": 118.2}
{"angle": "C10-C9-C4", "value_degrees": 122.9}
{"angle": "C9-C10-N11", "value_degrees": 110.1}

NC[C@H]1CCN(C(N)=O)S1

{"bond": "N1-C2", "length_angstrom": 1.457}
{"bond": "C2-C3", "length_angstrom": 1.523}
{"bond": "C3-C4", "length_angstrom": 1.538}
{"bond": "C4-C5", "length_angstrom": 1.530}
{"bond": "C5-N6", "length_angstrom": 1.464}
{"bond": "N6-C7", "length_angstrom": 1.406}
{"bond": "C7-N8", "length_angstrom": 1.364}
{"bond": "C7=O9", "length_angstrom": 1.215}
{"bond": "N6-S10", "length_angstrom": 1.709}
{"bond": "S10-C3", "length_angstrom": 1.844}
{"bond": "N1-H11", "length_angstrom": 1.012}
{"bond": "N1-H12", "length_angstrom": 1.010}
{"bond": "C2-H13", "length_angstrom": 1.091}
{"bond": "C2-H14", "length_angstrom": 1.097}
{"bond": "C3-H15", "length_angstrom": 1.089}
{"bond": "C4-H16", "length_angstrom": 1.089}
{"bond": "C4-H17", "length_angstrom": 1.089}
{"bond": "C5-H18", "length_angstrom": 1.085}
{"bond": "C5-H19", "length_angstrom": 1.087}
{"bond": "N8-H20", "length_angstrom": 1.004}
{"bond": "N8-H21", "length_angstrom": 1.003}

{"angle": "N1-C2-C3", "value_degrees": 111.1}
{"angle": "C2-C3-C4", "value_degrees": 114.3}
{"angle": "C2-C3-S10", "value_degrees": 109.5}
{"angle": "C4-C3-S10", "value_degrees": 104.6}
{"angle": "C3-C4-C5", "value_degrees": 108.5}
{"angle": "C4-C5-N6", "value_degrees": 105.7}
{"angle": "C5-N6-C7", "value_degrees": 116.0}
{"angle": "C5-N6-S10", "value_degrees": 106.9}
{"angle": "C7-N6-S10", "value_degrees": 120.5}
{"angle": "N6-C7-N8", "value_degrees": 115.4}
{"angle": "N6-C7-O9", "value_degrees": 121.3}
{"angle": "N8-C7-O9", "value_degrees": 123.0}
{"angle": "N6-S10-C3", "value_degrees": 94.4}

COc1ccc([N+](=O)[O-])c(C)c1CC1CCCCC1

{"bond": "C1-O2", "length_angstrom": 1.416}
{"bond": "O2-C3", "length_angstrom": 1.357}
{"bond": "C3:C4", "length_angstrom": 1.392}
{"bond": "C4:C5", "length_angstrom": 1.384}
{"bond": "C5:C6", "length_angstrom": 1.382}
{"bond": "C6-N7", "length_angstrom": 1.463}
{"bond": "N7=O8", "length_angstrom": 1.224}
{"bond": "N7-O9", "length_angstrom": 1.225}
{"bond": "C6:C10", "length_angstrom": 1.402}
{"bond": "C10-C11", "length_angstrom": 1.505}
{"bond": "C10:C12", "length_angstrom": 1.401}
{"bond": "C12-C13", "length_angstrom": 1.508}
{"bond": "C13-C14", "length_angstrom": 1.533}
{"bond": "C14-C15", "length_angstrom": 1.527}
{"bond": "C15-C16", "length_angstrom": 1.525}
{"bond": "C16-C17", "length_angstrom": 1.525}
{"bond": "C17-C18", "length_angstrom": 1.525}
{"bond": "C18-C19", "length_angstrom": 1.525}
{"bond": "C12:C3", "length_angstrom": 1.409}
{"bond": "C19-C14", "length_angstrom": 1.527}
{"bond": "C1-H20", "length_angstrom": 1.084}
{"bond": "C1-H21", "length_angstrom": 1.091}
{"bond": "C1-H22", "length_angstrom": 1.091}
{"bond": "C4-H23", "length_angstrom": 1.078}
{"bond": "C5-H24", "length_angstrom": 1.079}
{"bond": "C11-H25", "length_angstrom": 1.089}
{"bond": "C11-H26", "length_angstrom": 1.085}
{"bond": "C11-H27", "length_angstrom": 1.087}
{"bond": "C13-H28", "length_angstrom": 1.089}
{"bond": "C13-H29", "length_angstrom": 1.091}
{"bond": "C14-H30", "length_angstrom": 1.097}
{"bond": "C15-H31", "length_angstrom": 1.095}
{"bond": "C15-H32", "length_angstrom": 1.092}
{"bond": "C16-H33", "length_angstrom": 1.094}
{"bond": "C16-H34", "length_angstrom": 1.091}
{"bond": "C17-H35", "length_angstrom": 1.091}
{"bond": "C17-H36", "length_angstrom": 1.094}
{"bond": "C18-H37", "length_angstrom": 1.091}
{"bond": "C18-H38", "length_angstrom": 1.094}
{"bond": "C19-H39", "length_angstrom": 1.093}
{"bond": "C19-H40", "length_angstrom": 1.096}

{"angle": "C1-O2-C3", "value_degrees": 117.5}
{"angle": "O2-C3-C4", "value_degrees": 122.7}
{"angle": "O2-C3-C12", "value_degrees": 115.8}
{"angle": "C4-C3-C12", "value_degrees": 121.5}
{"angle": "C3-C4-C5", "value_degrees": 119.1}
{"angle": "C4-C5-C6", "value_degrees": 119.5}
{"angle": "C5-C6-N7", "value_degrees": 115.8}
{"angle": "C5-C6-C10", "value_degrees": 122.9}
{"angle": "N7-C6-C10", "value_degrees": 121.3}
{"angle": "C6-N7-O8", "value_degrees": 118.1}
{"angle": "C6-N7-O9", "value_degrees": 117.5}
{"angle": "O8-N7-O9", "value_degrees": 124.4}
{"angle": "C6-C10-C11", "value_degrees": 121.7}
{"angle": "C6-C10-C12", "value_degrees": 117.5}

CC(C)(C)[C@]12CCS[C@H]1CCS2

{"bond": "C1-C2", "length_angstrom": 1.531}
{"bond": "C2-C3", "length_angstrom": 1.535}
{"bond": "C2-C4", "length_angstrom": 1.530}
{"bond": "C2-C5", "length_angstrom": 1.563}
{"bond": "C5-C6", "length_angstrom": 1.538}
{"bond": "C6-C7", "length_angstrom": 1.515}
{"bond": "C7-S8", "length_angstrom": 1.811}
{"bond": "S8-C9", "length_angstrom": 1.830}
{"bond": "C9-C10", "length_angstrom": 1.526}
{"bond": "C10-C11", "length_angstrom": 1.517}
{"bond": "C11-S12", "length_angstrom": 1.813}
{"bond": "C9-C5", "length_angstrom": 1.557}
{"bond": "S12-C5", "length_angstrom": 1.853}
{"bond": "C1-H13", "length_angstrom": 1.091}
{"bond": "C1-H14", "length_angstrom": 1.090}
{"bond": "C1-H15", "length_angstrom": 1.090}
{"bond": "C3-H16", "length_angstrom": 1.088}
{"bond": "C3-H17", "length_angstrom": 1.090}
{"bond": "C3-H18", "length_angstrom": 1.090}
{"bond": "C4-H19", "length_angstrom": 1.091}
{"bond": "C4-H20", "length_angstrom": 1.090}
{"bond": "C4-H21", "length_angstrom": 1.089}
{"bond": "C6-H22", "length_angstrom": 1.090}
{"bond": "C6-H23", "length_angstrom": 1.090}
{"bond": "C7-H24", "length_angstrom": 1.088}
{"bond": "C7-H25", "length_angstrom": 1.089}
{"bond": "C9-H26", "length_angstrom": 1.089}
{"bond": "C10-H27", "length_angstrom": 1.090}
{"bond": "C10-H28", "length_angstrom": 1.090}
{"bond": "C11-H29", "length_angstrom": 1.089}
{"bond": "C11-H30", "length_angstrom": 1.088}

{"angle": "C1-C2-C3", "value_degrees": 108.1}
{"angle": "C1-C2-C4", "value_degrees": 108.2}
{"angle": "C1-C2-C5", "value_degrees": 110.1}
{"angle": "C3-C2-C4", "value_degrees": 107.8}
{"angle": "C3-C2-C5", "value_degrees": 110.9}
{"angle": "C4-C2-C5", "value_degrees": 111.6}
{"angle": "C2-C5-C6", "value_degrees": 112.4}
{"angle": "C2-C5-C9", "value_degrees": 113.3}
{"angle": "C2-C5-S12", "value_degrees": 110.5}
{"angle": "C6-C5-C9", "value_degrees": 107.8}
{"angle": "C6-C5-S12", "value_degrees": 107.8}
{"angle": "C9-C5-S12", "value_degrees": 104.6}
{"angle": "C5-C6-C7", "value_degrees": 107.5}
{"angle": "C6-C7-S8", "value_degrees": 104.1}

C#CCCSCC1CC1

{"bond": "C1#C2", "length_angstrom": 1.206}
{"bond": "C2-C3", "length_angstrom": 1.461}
{"bond": "C3-C4", "length_angstrom": 1.529}
{"bond": "C4-S5", "length_angstrom": 1.803}
{"bond": "S5-C6", "length_angstrom": 1.811}
{"bond": "C6-C7", "length_angstrom": 1.502}
{"bond": "C7-C8", "length_angstrom": 1.503}
{"bond": "C8-C9", "length_angstrom": 1.503}
{"bond": "C9-C7", "length_angstrom": 1.504}
{"bond": "C1-H10", "length_angstrom": 1.061}
{"bond": "C3-H11", "length_angstrom": 1.090}
{"bond": "C3-H12", "length_angstrom": 1.091}
{"bond": "C4-H13", "length_angstrom": 1.089}
{"bond": "C4-H14", "length_angstrom": 1.088}
{"bond": "C6-H15", "length_angstrom": 1.092}
{"bond": "C6-H16", "length_angstrom": 1.091}
{"bond": "C7-H17", "length_angstrom": 1.081}
{"bond": "C8-H18", "length_angstrom": 1.081}
{"bond": "C8-H19", "length_angstrom": 1.079}
{"bond": "C9-H20", "length_angstrom": 1.079}
{"bond": "C9-H21", "length_angstrom": 1.080}

{"angle": "C1-C2-C3", "value_degrees": 177.9}
{"angle": "C2-C3-C4", "value_degrees": 111.4}
{"angle": "C3-C4-S5", "value_degrees": 113.4}
{"angle": "C4-S5-C6", "value_degrees": 101.5}
{"angle": "S5-C6-C7", "value_degrees": 114.7}
{"angle": "C6-C7-C8", "value_degrees": 119.9}
{"angle": "C6-C7-C9", "value_degrees": 118.5}
{"angle": "C8-C7-C9", "value_degrees": 60.0}
{"angle": "C7-C8-C9", "value_degrees": 60.0}
{"angle": "C8-C9-C7", "value_degrees": 60.0}